Heats of reaction (calculated, gas phase, 298.15 K, ±0.03 eV):

reaction: type, ΔH (eV)
- NCc1ccnc(B(O)O)c1 + C -> CN + Cc1ccnc(B(O)O)c1: exchange of groups with methane, 0.170
- COc1ccncc1CN + ClCl -> COc1ccnc(Cl)c1CN + Cl: chlorination of the aromatic ring, -1.314
- O=C(O)CC1C=N1 + ClCl -> O=C(O)C(Cl)C1C=N1 + Cl: chlorination of a saturated carbon, -1.085
- CC(C)(C)c1ccc2nc(O)[nH]c2c1 + O[N+](=O)[O-] -> CC(C)(C)c1ccc2nc(O)[nH]c2c1[N+](=O)[O-] + O: nitration of the aromatic ring with nitric acid, -1.049
- N#CCC=CN + O -> N#CCCC(N)O: addition of water to the C=C bond, -0.532
- O=C1CC(c2ccccc2)CO1 + ClCl -> O=C1CC(c2cccc(Cl)c2)CO1 + Cl: chlorination of the aromatic ring, -1.262